Reaction energies (calculated, isolated molecules, 298.15 K, from a machine-learned potential, ±2 kJ/mol)

| reaction | type | heat of reaction (kJ/mol) | Gibbs energy of reaction (kJ/mol) |
| --- | --- | --- | --- |
| CS(=O)CC(=S)OCN + O = CSCC(=S)OCN + OO | reverse of the oxidation of the sulfur atom with hydrogen peroxide | 211.3 | 204.6 |
| CCSC + NCOC=S = CSCC(=S)OCN + C | reverse of the exchange of groups with methane | -37.3 | -27.9 |